**Computed conformers (isolated molecules, atoms numbered as in the SMILES, hydrogens last, ±0.4 kJ/mol)**

**C=C(C)/C=C\C(=O)OC**

conformer	shape	ΔE (kJ/mol)
1	C1-C2-C4-C5 -171°; C4-C5-C6-O7 32°; C5-C6-O8-C9 -177°	0.0
2	C1-C2-C4-C5 -178°; C4-C5-C6-O7 -112°; C5-C6-O8-C9 179°	4.0
3	C1-C2-C4-C5 -59°; C4-C5-C6-O7 -15°; C5-C6-O8-C9 179°	6.5

**C#C[C@H]1COC(=O)[C@H]1OC**

conformer	shape	ΔE (kJ/mol)
1	C6-C8-O9-C10 -75°	0.0
2	C6-C8-O9-C10 -77°	5.9
3	C6-C8-O9-C10 -174°	9.4
4	C6-C8-O9-C10 52°	11.9

**C#C[C@H]1COC(=O)[C@@H]1OC**

conformer	shape	ΔE (kJ/mol)
1	C6-C8-O9-C10 80°	0.0
2	C6-C8-O9-C10 72°	1.0
3	C6-C8-O9-C10 -59°	7.1
4	C6-C8-O9-C10 163°	9.7
5	C6-C8-O9-C10 -52°	16.6

**CN(c1ccccc1)c1ccc(/C=N/O)cn1**

conformer	shape	ΔE (kJ/mol)
1	C1-N2-C3-C4 -69°; C1-N2-C9-C10 177°; C11-C12-C13-N14 1°; C13-N14-O15-H29 180°	0.0
2	C1-N2-C3-C4 125°; C1-N2-C9-C10 170°; C11-C12-C13-N14 2°; C13-N14-O15-H29 -180°	0.5
3	C1-N2-C3-C4 -109°; C1-N2-C9-C10 -177°; C11-C12-C13-N14 179°; C13-N14-O15-H29 179°	4.8
4	C1-N2-C3-C4 131°; C1-N2-C9-C10 166°; C11-C12-C13-N14 180°; C13-N14-O15-H29 180°	5.2

**CN(c1ccccc1)c1ccc(/C=N\O)cn1**

conformer	shape	ΔE (kJ/mol)
1	C1-N2-C3-C4 67°; C1-N2-C9-C10 -177°; C11-C12-C13-N14 1°; C13-N14-O15-H29 180°	0.0
2	C1-N2-C3-C4 -126°; C1-N2-C9-C10 -170°; C11-C12-C13-N14 -2°; C13-N14-O15-H29 -180°	0.4
3	C1-N2-C3-C4 66°; C1-N2-C9-C10 -177°; C11-C12-C13-N14 -180°; C13-N14-O15-H29 180°	2.8

**CC(C)(C)N1CC[C@H]2CC[C@H]21**

conformer	shape	ΔE (kJ/mol)
1	C1-C2-N5-C6 -179°	0.0
2	C1-C2-N5-C6 65°	0.4